## Calculated bond dissociation enthalpies (gas phase, 298.15 K, machine-learned potential, ±0.5 kcal/mol)

### CC(C)c1cocn1

bond: radicals formed | bond dissociation enthalpy (kcal/mol)
C-C: methyl radical, [CH3] + C[CH]c1cocn1 | 78.1
C-H: C[C](C)c1cocn1 + hydrogen atom, [H] | 86.5
C-H: [CH2]C(C)c1cocn1 + hydrogen atom, [H] | 102.7
C-C: isopropyl radical, C[CH]C + [c]1cocn1 | 109.5
C-H: CC(C)c1co[c]n1 + hydrogen atom, [H] | 118.3
C-H: CC(C)c1[c]ocn1 + hydrogen atom, [H] | 121.4

### CC(C)c1nc(F)co1

C-C: methyl radical, [CH3] + C[CH]c1nc(F)co1 | 75.5
C-H: C[C](C)c1nc(F)co1 + hydrogen atom, [H] | 83.1
C-H: [CH2]C(C)c1nc(F)co1 + hydrogen atom, [H] | 102.7
C-C: isopropyl radical, C[CH]C + Fc1co[c]n1 | 112.1
C-H: CC(C)c1nc(F)[c]o1 + hydrogen atom, [H] | 123.2
C-F: CC(C)c1n[c]co1 + fluorine atom, [F] | 129.1

### CC(C)c1nc(N)co1

C-C: methyl radical, [CH3] + C[CH]c1nc(N)co1 | 74.4
C-H: C[C](C)c1nc(N)co1 + hydrogen atom, [H] | 82.8
N-H: CC(C)c1nc([NH])co1 + hydrogen atom, [H] | 86.2
C-H: [CH2]C(C)c1nc(N)co1 + hydrogen atom, [H] | 102.6
C-N: CC(C)c1n[c]co1 + amino radical, [NH2] | 109.5
C-C: isopropyl radical, C[CH]C + Nc1co[c]n1 | 110.8
C-H: CC(C)c1nc(N)[c]o1 + hydrogen atom, [H] | 115.6